Geometry (calculated, isolated molecules, Å, at the energy minimum)

C[C@@H](C=O)CC=O, C5H8O2:

Rotational constants (GHz): 3.674, 2.185, 1.658

15
C[C@@H](C=O)CC=O
C -0.79 1.32 -0.94
C -0.21 -0.01 -0.46
C 1.17 -0.16 -1.05
O 2.19 -0.11 -0.41
C -0.17 -0.11 1.05
C 0.18 -1.49 1.54
O 0.27 -2.46 0.83
H -0.76 1.40 -2.02
H -1.83 1.42 -0.62
H -0.23 2.16 -0.52
H -0.81 -0.83 -0.86
H 1.20 -0.29 -2.14
H 0.56 0.59 1.47
H -1.14 0.15 1.49
H 0.34 -1.58 2.63

CCNN(CNc1ccc(NO)cc1CO)[C@@H]1CNO[C@@H]1C, C14H25N5O3:

Rotational constants (GHz): 0.456, 0.129, 0.118

47
CCNN(CNc1ccc(NO)cc1CO)[C@@H]1CNO[C@@H]1C
C 3.24 -1.13 2.88
C 2.84 0.02 1.97
N 2.31 -0.50 0.73
N 1.82 0.56 -0.10
C 0.44 0.87 0.21
N -0.45 -0.28 0.05
C -1.78 -0.17 0.46
C -2.27 0.88 1.23
C -3.60 0.90 1.65
C -4.47 -0.12 1.29
N -5.84 -0.01 1.64
O -6.43 -1.30 1.81
C -3.99 -1.17 0.51
C -2.67 -1.21 0.11
C -2.15 -2.38 -0.69
O -1.62 -1.99 -1.95
C 2.02 0.20 -1.50
C 3.49 -0.16 -1.80
N 3.81 0.49 -3.09
O 2.54 0.92 -3.62
C 1.77 1.35 -2.49
C 2.21 2.72 -2.00
H 3.97 -1.77 2.39
H 2.37 -1.74 3.13
H 3.67 -0.75 3.81
H 3.71 0.64 1.73
H 2.13 0.67 2.49
H 1.54 -1.14 0.92
H 0.12 1.72 -0.40
H 0.40 1.18 1.26
H -0.39 -0.69 -0.88
H -1.63 1.70 1.51
H -3.95 1.73 2.25
H -5.92 0.44 2.55
H -7.18 -1.27 1.21
H -4.66 -1.98 0.24
H -2.95 -3.12 -0.82
H -1.32 -2.85 -0.17
H -2.32 -1.56 -2.45
H 1.40 -0.65 -1.81
H 4.14 0.21 -1.01
H 3.62 -1.23 -1.89
H 4.30 1.36 -2.89
H 0.74 1.37 -2.84
H 1.54 3.10 -1.24
H 3.20 2.69 -1.56
H 2.21 3.41 -2.84

CCNN(CNc1ccc(NO)cc1CO)[C@@H]1CNO[C@H]1C, C14H25N5O3:

Rotational constants (GHz): 0.387, 0.169, 0.137

47
CCNN(CNc1ccc(NO)cc1CO)[C@@H]1CNO[C@H]1C
C 1.69 -2.91 -0.85
C 0.60 -1.91 -0.54
N 0.53 -0.92 -1.61
N -0.46 0.09 -1.34
C 0.29 1.37 -1.30
N 1.31 1.39 -0.30
C 0.98 1.35 1.05
C -0.32 1.54 1.53
C -0.60 1.56 2.89
C 0.42 1.38 3.81
N 0.20 1.47 5.21
O -1.11 1.03 5.56
C 1.72 1.17 3.35
C 2.01 1.17 1.99
C 3.42 0.98 1.52
O 3.58 -0.19 0.70
C -1.49 0.14 -2.36
C -2.67 1.02 -1.92
N -3.66 0.09 -1.37
O -3.58 -0.99 -2.29
C -2.19 -1.23 -2.55
C -2.08 -1.83 -3.92
H 2.65 -2.41 -0.96
H 1.76 -3.66 -0.06
H 1.48 -3.44 -1.79
H -0.36 -2.42 -0.38
H 0.82 -1.37 0.38
H 0.32 -1.37 -2.49
H 0.77 1.53 -2.27
H -0.42 2.18 -1.13
H 2.07 0.77 -0.53
H -1.14 1.65 0.83
H -1.61 1.70 3.23
H 0.82 0.83 5.70
H -1.47 1.79 6.02
H 2.53 1.03 4.06
H 4.10 0.93 2.38
H 3.73 1.81 0.89
H 3.25 -0.94 1.20
H -1.08 0.48 -3.32
H -3.12 1.52 -2.77
H -2.41 1.75 -1.16
H -3.28 -0.27 -0.50
H -1.82 -1.92 -1.78
H -1.05 -2.11 -4.15
H -2.42 -1.12 -4.67
H -2.70 -2.73 -3.99

N[C@@]1(C(=O)O)C[C@@](Cl)(S(=O)(=O)c2cnn[nH]2)[C@@H](Cl)[C@H]1CCO, C10H14Cl2N4O5S:

Rotational constants (GHz): 0.429, 0.164, 0.144

36
N[C@@]1(C(=O)O)C[C@@](Cl)(S(=O)(=O)c2cnn[nH]2)[C@@H](Cl)[C@H]1CCO
N 1.17 0.62 -2.09
C 0.19 0.76 -1.01
C -0.96 1.63 -1.55
O -1.71 2.25 -0.84
O -1.11 1.57 -2.87
C -0.37 -0.65 -0.68
C -0.15 -0.86 0.82
Cl -1.56 -0.32 1.77
S 0.15 -2.61 1.27
O 0.91 -3.21 0.23
O 0.56 -2.62 2.64
C -1.43 -3.33 1.22
C -2.17 -3.88 0.20
N -3.33 -4.35 0.72
N -3.34 -4.12 2.01
N -2.20 -3.51 2.31
C 1.01 0.08 1.18
Cl 2.60 -0.63 0.72
C 0.69 1.32 0.35
C 1.79 2.37 0.32
C 1.33 3.69 -0.28
O 1.16 3.49 -1.68
H 1.66 1.50 -2.21
H 1.84 -0.10 -1.87
H -0.33 1.06 -3.19
H -1.43 -0.76 -0.93
H 0.19 -1.40 -1.23
H -1.94 -3.97 -0.85
H -1.98 -3.25 3.26
H 1.07 0.25 2.25
H -0.19 1.76 0.82
H 2.67 2.01 -0.21
H 2.11 2.56 1.35
H 2.09 4.46 -0.09
H 0.39 4.00 0.18
H 0.61 4.19 -2.03